Computed enthalpies of homolysis (gas phase, 298.15 K, ±0.5 kcal/mol)

**FC(F)(F)OC1C=CCC=C1**

bond: radicals formed; enthalpy of homolysis (kcal/mol)
C-F: fluorine atom ([F]) + F[C](F)OC1C=CCC=C1; 128.1
C-O: F[C](F)F + [O]C1C=CCC=C1; 105.2
C-O: [O]C(F)(F)F + [CH]1C=CCC=C1; 75.0
C-H: FC(F)(F)O[C]1C=CCC=C1 + hydrogen atom ([H]); 76.9
C-H: FC(F)(F)OC1[C]=CCC=C1 + hydrogen atom ([H]); 112.1
C-H: FC(F)(F)OC1C=[C]CC=C1 + hydrogen atom ([H]); 110.4
C-H: FC(F)(F)OC1C=C[CH]C=C1 + hydrogen atom ([H]); 76.8

**FC(F)(F)c1ccc(C2C=CCC=C2)cc1**

C-F: fluorine atom ([F]) + F[C](F)c1ccc(C2C=CCC=C2)cc1; 119.5
C-C: F[C](F)F + [c]1ccc(C2C=CCC=C2)cc1; 111.1
C-C: FC(F)(F)c1cc[c]cc1 + [CH]1C=CCC=C1; 79.0
C-H: FC(F)(F)c1[c]cc(C2C=CCC=C2)cc1 + hydrogen atom ([H]); 113.8
C-H: FC(F)(F)c1c[c]c(C2C=CCC=C2)cc1 + hydrogen atom ([H]); 113.9
C-H: FC(F)(F)c1ccc([C]2C=CCC=C2)cc1 + hydrogen atom ([H]); 70.3
C-H: FC(F)(F)c1ccc(C2[C]=CCC=C2)cc1 + hydrogen atom ([H]); 110.5
C-H: FC(F)(F)c1ccc(C2C=[C]CC=C2)cc1 + hydrogen atom ([H]); 109.8
C-H: FC(F)(F)c1ccc(C2C=C[CH]C=C2)cc1 + hydrogen atom ([H]); 76.1

**FC(F)C1C=CC(C(F)(F)F)C=C1**

C-F: fluorine atom ([F]) + F[CH]C1C=CC(C(F)(F)F)C=C1; 121.9
C-C: F[CH]F + FC(F)(F)C1C=C[CH]C=C1; 71.3
C-C: FC(F)C1C=C[CH]C=C1 + F[C](F)F; 75.6
C-F: F[C](F)C1C=CC(C(F)F)C=C1 + fluorine atom ([F]); 127.8
C-H: F[C](F)C1C=CC(C(F)(F)F)C=C1 + hydrogen atom ([H]); 102.8
C-H: FC(F)[C]1C=CC(C(F)(F)F)C=C1 + hydrogen atom ([H]); 77.9
C-H: FC(F)C1[C]=CC(C(F)(F)F)C=C1 + hydrogen atom ([H]); 111.5
C-H: FC(F)C1C=[C]C(C(F)(F)F)C=C1 + hydrogen atom ([H]); 111.6
C-H: FC(F)C1C=C[C](C(F)(F)F)C=C1 + hydrogen atom ([H]); 77.6

**FC(F)C1C=CC(CCl)C=C1**

C-F: fluorine atom ([F]) + F[CH]C1C=CC(CCl)C=C1; 122.1
C-C: F[CH]F + ClCC1C=C[CH]C=C1; 71.2
C-C: FC(F)C1C=C[CH]C=C1 + [CH2]Cl; 64.4
C-Cl: [CH2]C1C=CC(C(F)F)C=C1 + chlorine atom ([Cl]); 85.6
C-H: F[C](F)C1C=CC(CCl)C=C1 + hydrogen atom ([H]); 102.5
C-H: FC(F)[C]1C=CC(CCl)C=C1 + hydrogen atom ([H]); 77.3
C-H: FC(F)C1[C]=CC(CCl)C=C1 + hydrogen atom ([H]); 111.2
C-H: FC(F)C1C=[C]C(CCl)C=C1 + hydrogen atom ([H]); 110.5
C-H: FC(F)C1C=C[C](CCl)C=C1 + hydrogen atom ([H]); 75.2
C-H: FC(F)C1C=CC([CH]Cl)C=C1 + hydrogen atom ([H]); 98.1